Calculated conformers (gas phase, atoms numbered as in the SMILES, hydrogens last, ±0.004 eV):

C=C(/C=C/CF)C(=O)OC

conformer: shape | ΔE (eV)
- 1: C1-C2-C3-C4 -179°; C3-C4-C5-F6 0°; C1-C2-C7-O8 -171°; C2-C7-O9-C10 -179° | 0.000
- 2: C1-C2-C3-C4 177°; C3-C4-C5-F6 122°; C1-C2-C7-O8 164°; C2-C7-O9-C10 178° | 0.028
- 3: C1-C2-C3-C4 -30°; C3-C4-C5-F6 123°; C1-C2-C7-O8 -168°; C2-C7-O9-C10 -179° | 0.042
- 4: C1-C2-C3-C4 -35°; C3-C4-C5-F6 123°; C1-C2-C7-O8 3°; C2-C7-O9-C10 180° | 0.054
- 5: C1-C2-C3-C4 -176°; C3-C4-C5-F6 -1°; C1-C2-C7-O8 18°; C2-C7-O9-C10 179° | 0.065

NC[C@@H]1CC[C@@H](S(N)(=O)=O)C1

- 1: H12-N1-C2-C3 -179°; N1-C2-C3-C4 177°; C5-C6-S7-N8 -177°; C6-S7-N8-H22 118° | 0.000
- 2: H12-N1-C2-C3 -66°; N1-C2-C3-C4 -63°; C5-C6-S7-N8 -60°; C6-S7-N8-H22 117° | 0.007
- 3: H12-N1-C2-C3 58°; N1-C2-C3-C4 180°; C5-C6-S7-N8 -60°; C6-S7-N8-H22 118° | 0.012
- 4: H12-N1-C2-C3 57°; N1-C2-C3-C4 -64°; C5-C6-S7-N8 -59°; C6-S7-N8-H22 119° | 0.015
- 5: H12-N1-C2-C3 58°; N1-C2-C3-C4 -180°; C5-C6-S7-N8 -177°; C6-S7-N8-H22 -121° | 0.017

NC[C@@H]1CC[C@H](S(N)(=O)=O)C1

- 1: H12-N1-C2-C3 -168°; N1-C2-C3-C4 65°; C5-C6-S7-N8 -37°; C6-S7-N8-H22 74°; hydrogen bond N8-H···N1 1.99 Å | 0.000
- 2: H12-N1-C2-C3 -174°; N1-C2-C3-C4 -65°; C5-C6-S7-N8 65°; C6-S7-N8-H22 115° | 0.047
- 3: H12-N1-C2-C3 -174°; N1-C2-C3-C4 -65°; C5-C6-S7-N8 -178°; C6-S7-N8-H22 -116° | 0.048
- 4: H12-N1-C2-C3 174°; N1-C2-C3-C4 -179°; C5-C6-S7-N8 65°; C6-S7-N8-H22 -120° | 0.048
- 5: H12-N1-C2-C3 67°; N1-C2-C3-C4 178°; C5-C6-S7-N8 -177°; C6-S7-N8-H22 -118° | 0.052

O=C(O)/C=C/C=C\C1CC1

- 1: O1-C2-O3-H11 0°; O1-C2-C4-C5 0°; C4-C5-C6-C7 -180°; C6-C7-C8-C9 51° | 0.000
- 2: O1-C2-O3-H11 0°; O1-C2-C4-C5 1°; C4-C5-C6-C7 179°; C6-C7-C8-C9 148° | 0.006
- 3: O1-C2-O3-H11 0°; O1-C2-C4-C5 -179°; C4-C5-C6-C7 179°; C6-C7-C8-C9 146° | 0.022
- 4: O1-C2-O3-H11 0°; O1-C2-C4-C5 0°; C4-C5-C6-C7 36°; C6-C7-C8-C9 158° | 0.047
- 5: O1-C2-O3-H11 0°; O1-C2-C4-C5 -178°; C4-C5-C6-C7 -178°; C6-C7-C8-C9 35° | 0.057

O=C(O)/C=C\C=C/C1CC1

- 1: O1-C2-O3-H11 0°; O1-C2-C4-C5 1°; C4-C5-C6-C7 179°; C6-C7-C8-C9 57° | 0.000
- 2: O1-C2-O3-H11 0°; O1-C2-C4-C5 1°; C4-C5-C6-C7 -179°; C6-C7-C8-C9 -78° | 0.003
- 3: O1-C2-O3-H11 0°; O1-C2-C4-C5 -179°; C4-C5-C6-C7 -179°; C6-C7-C8-C9 -78° | 0.060
- 4: O1-C2-O3-H11 0°; O1-C2-C4-C5 -7°; C4-C5-C6-C7 -52°; C6-C7-C8-C9 -151° | 0.133
- 5: O1-C2-O3-H11 -3°; O1-C2-C4-C5 144°; C4-C5-C6-C7 -48°; C6-C7-C8-C9 135° | 0.144

O=C(O)/C=C\C=C\C1CC1

- 1: O1-C2-O3-H11 0°; O1-C2-C4-C5 3°; C4-C5-C6-C7 -180°; C6-C7-C8-C9 -6° | 0.000
- 2: O1-C2-O3-H11 0°; O1-C2-C4-C5 179°; C4-C5-C6-C7 179°; C6-C7-C8-C9 79° | 0.066
- 3: O1-C2-O3-H11 0°; O1-C2-C4-C5 9°; C4-C5-C6-C7 -9°; C6-C7-C8-C9 -6° | 0.270
- 4: O1-C2-O3-H11 -172°; O1-C2-C4-C5 -140°; C4-C5-C6-C7 -176°; C6-C7-C8-C9 -28° | 0.311
- 5: O1-C2-O3-H11 1°; O1-C2-C4-C5 -152°; C4-C5-C6-C7 44°; C6-C7-C8-C9 87° | 0.312